**Reaction energies (computed, isolated molecules, 298.15 K, from a machine-learned potential, ±0.6 kcal/mol)**

reaction: reaction enthalpy (kcal/mol), ΔG (kcal/mol), log10 K
CCNC(=O)OCCO + water (O) -> ethylamine (CCN) + O=C(O)OCCO: 10.1, 8.6, -6.3
CCNC(=O)OCCO + water (O) -> CCNC(=O)O + ethylene glycol (OCCO): 4.1, 2.1, -1.6
CCNC(=O)OCCO + chlorine (ClCl) -> CC(Cl)NC(=O)OCCO + hydrogen chloride (Cl): -31.5, -30.3, 22.2
CCNC(=O)OCCO -> C=COC(=O)NCC + water (O): 9.3, -2.5, 1.8